**Computed vibrations (gas phase, harmonic)**

**C#C[C@@]1(C(=C)C#N)[C@H](C)CC(F)(F)[C@@H](O)[C@@H]1[C@](N)(F)CN, C14H18F3N3O**

Frequencies (harmonic, cm-1): 60, 64, 72, 90, 124, 136, 149, 153, 174, 175, 199, 216, 236, 248, 250, 252, 286, 292, 317, 327, 333, 341, 358, 374, 388, 399, 427, 437, 441, 447, 484, 496, 531, 536, 563, 589, 614, 622, 651, 670, 675, 683, 744, 770, 787, 811, 848, 883, 893, 910, 916, 930, 966, 971, 1001, 1015, 1020, 1044, 1064, 1084, 1115, 1131, 1140, 1155, 1162, 1179, 1200, 1225, 1248, 1273, 1291, 1320, 1330, 1339, 1351, 1376, 1376, 1394, 1413, 1415, 1422, 1423, 1439, 1444, 1494, 1504, 1505, 1509, 1654, 1668, 1672, 2165, 2273, 3043, 3043, 3058, 3068, 3072, 3084, 3117, 3133, 3134, 3157, 3165, 3265, 3452, 3516, 3530, 3602, 3631, 3821
Zero-point energy: 195.9 kcal/mol
Entropy at 298.15 K (vibrations below 60 cm^-1 counted as 60): 605.6 J/(mol K)
Rotational constants (GHz): 0.396, 0.325, 0.272

**C#C[C@@]1(C(=C)C#N)[C@H](C)CC(F)(F)[C@H](O)[C@H]1[C@@](N)(F)CN, C14H18F3N3O**

Frequencies (harmonic, cm-1): 28, 51, 60, 91, 109, 124, 130, 141, 147, 155, 172, 209, 231, 251, 258, 274, 279, 282, 293, 308, 319, 336, 339, 348, 384, 398, 421, 428, 432, 461, 473, 488, 498, 541, 576, 594, 614, 646, 658, 667, 672, 676, 738, 762, 793, 838, 843, 851, 877, 903, 914, 930, 960, 979, 982, 1015, 1035, 1047, 1086, 1102, 1120, 1131, 1154, 1167, 1196, 1202, 1216, 1226, 1251, 1262, 1277, 1311, 1326, 1347, 1363, 1379, 1384, 1396, 1415, 1420, 1424, 1438, 1461, 1467, 1492, 1502, 1509, 1514, 1653, 1656, 1661, 2168, 2266, 3032, 3041, 3052, 3074, 3076, 3080, 3119, 3123, 3128, 3152, 3166, 3267, 3455, 3503, 3519, 3602, 3607, 3820
Zero-point energy: 195.5 kcal/mol
Entropy at 298.15 K (vibrations below 60 cm^-1 counted as 60): 617.5 J/(mol K)
Rotational constants (GHz): 0.364, 0.330, 0.252

**O=C(Nc1ccc(F)cc1)Nc1ccc(F)cc1, C13H10F2N2O**

Frequencies (harmonic, cm-1): 18, 25, 37, 64, 73, 130, 161, 185, 287, 320, 360, 369, 378, 422, 425, 428, 431, 443, 465, 510, 523, 526, 591, 633, 646, 662, 714, 729, 756, 809, 816, 820, 832, 854, 857, 876, 906, 943, 960, 978, 980, 1027, 1032, 1033, 1110, 1121, 1173, 1178, 1249, 1253, 1268, 1277, 1302, 1314, 1321, 1324, 1346, 1422, 1443, 1477, 1552, 1556, 1583, 1643, 1655, 1661, 1666, 1768, 3172, 3194, 3197, 3213, 3218, 3219, 3219, 3255, 3618, 3631
Zero-point energy: 131.0 kcal/mol
Entropy at 298.15 K (vibrations below 60 cm^-1 counted as 60): 518.0 J/(mol K)
Rotational constants (GHz): 0.892, 0.175, 0.152

**C[S@@](=O)c1cc(B(O)O)[nH]n1, C4H7BN2O3S**

Frequencies (harmonic, cm-1): 36, 58, 89, 101, 173, 182, 233, 280, 330, 361, 401, 435, 506, 510, 544, 610, 614, 646, 696, 701, 729, 845, 952, 974, 982, 992, 1019, 1034, 1095, 1118, 1201, 1236, 1323, 1329, 1411, 1420, 1442, 1455, 1468, 1470, 1587, 3045, 3159, 3160, 3269, 3656, 3861, 3888
Zero-point energy: 81.0 kcal/mol
Entropy at 298.15 K (vibrations below 60 cm^-1 counted as 60): 442.0 J/(mol K)
Rotational constants (GHz): 2.464, 0.474, 0.416

**C[C@@]1(CO)[C@@H](B(O)O)[C@@]1(O)[N+](=O)[O-], C5H10BNO6**

Frequencies (harmonic, cm-1): 38, 67, 77, 105, 114, 170, 186, 221, 232, 265, 303, 321, 346, 374, 413, 432, 442, 496, 512, 569, 603, 616, 699, 714, 728, 790, 825, 851, 918, 953, 983, 1026, 1047, 1072, 1086, 1099, 1117, 1178, 1205, 1266, 1303, 1339, 1385, 1396, 1408, 1413, 1428, 1454, 1473, 1499, 1508, 1515, 1604, 3050, 3060, 3113, 3119, 3133, 3161, 3725, 3786, 3838, 3852
Zero-point energy: 110.1 kcal/mol
Entropy at 298.15 K (vibrations below 60 cm^-1 counted as 60): 480.9 J/(mol K)
Rotational constants (GHz): 0.977, 0.701, 0.531

**CC#CCC(=O)OCc1ccncc1, C11H11NO2**

Frequencies (harmonic, cm-1): 3, 16, 24, 54, 59, 93, 162, 190, 214, 270, 280, 353, 364, 384, 415, 435, 507, 571, 625, 678, 702, 758, 790, 817, 869, 889, 894, 957, 984, 1006, 1008, 1010, 1023, 1057, 1059, 1093, 1110, 1174, 1200, 1239, 1240, 1254, 1255, 1304, 1373, 1378, 1413, 1421, 1446, 1456, 1492, 1493, 1498, 1532, 1614, 1650, 1812, 2334, 3051, 3053, 3090, 3096, 3125, 3127, 3152, 3172, 3177, 3192, 3210
Zero-point energy: 124.0 kcal/mol
Entropy at 298.15 K (vibrations below 60 cm^-1 counted as 60): 499.0 J/(mol K)
Rotational constants (GHz): 1.599, 0.284, 0.265